Distorted molecules, calculated positions (Å) and forces (eV/Å, ±0.009). Atoms in the order of the SMILES, hydrogens last

**C=CO[C@@H](/C=C\C(C)C)CC#N**

Energy above the relaxed shape: 5.236 eV

atom	x (Å)	y (Å)	z (Å)	Fx (eV/Å)	Fy (eV/Å)	Fz (eV/Å)
C1	-1.273	-1.920	-3.544	2.622	4.624	2.783
C2	-0.696	-1.287	-2.390	-3.158	-1.518	-7.123
O3	-0.409	0.006	-2.568	0.261	1.913	2.435
C4	-0.305	0.602	-1.266	5.336	4.048	-1.766
C5	0.973	0.218	-0.611	2.982	-4.201	1.398
C6	1.153	-0.299	0.696	1.569	0.508	-0.642
C7	0.211	-0.339	1.894	-2.719	4.527	-4.571
C8	-0.099	-1.681	2.284	-2.413	-3.198	-0.580
C9	0.626	0.555	3.079	1.793	4.287	-8.222
C10	-0.023	2.276	-1.411	-4.386	-3.305	-6.143
C11	0.085	2.975	-0.248	1.303	3.176	5.110
N12	0.293	3.584	0.752	-0.753	-1.658	-2.568
H13	-1.397	-1.426	-4.531	0.202	-0.505	1.101
H14	-1.479	-2.872	-3.332	-1.057	-3.696	-0.030
H15	-0.727	-1.734	-1.461	0.404	-0.703	1.862
H16	-1.076	0.565	-0.631	-3.445	-0.810	1.765
H17	1.873	-0.080	-1.388	-2.290	1.238	1.990
H18	2.177	-0.710	1.087	-1.422	0.843	-1.517
H19	-0.810	0.151	1.320	2.113	-1.103	2.097
H20	-0.652	-2.337	1.446	1.430	1.450	1.739
H21	0.785	-2.178	2.616	0.649	-0.712	0.155
H22	-0.785	-1.642	3.133	-0.037	-0.265	0.019
H23	-0.135	0.506	3.677	-3.374	0.147	4.432
H24	1.603	0.359	3.207	3.120	-1.218	2.098
H25	0.863	1.802	2.564	-1.394	-3.528	1.653
H26	-0.955	2.613	-2.114	1.514	-0.376	2.072
H27	0.697	2.407	-2.200	1.148	0.036	0.453

**CC(C)[C@@H]1N[C@@H]1[S@@](C)=O**

Energy above the relaxed shape: 0.253 eV

atom	x (Å)	y (Å)	z (Å)	Fx (eV/Å)	Fy (eV/Å)	Fz (eV/Å)
C1	-1.366	-1.679	-0.789	0.154	-1.812	-0.579
C2	0.019	-1.360	-0.278	0.466	-0.164	0.370
C3	1.060	-2.443	-0.611	0.301	0.451	1.273
C4	0.486	-0.049	-0.822	0.110	0.510	0.998
N5	1.454	0.720	0.036	0.182	0.219	-1.213
C6	0.129	1.262	-0.242	-0.782	-0.858	1.152
S7	-0.910	1.315	1.251	-1.660	0.955	-0.808
C8	-0.118	2.821	1.926	-0.973	-0.787	0.465
O9	-2.325	1.715	0.791	2.143	-0.542	0.632
H10	-2.094	-0.946	-0.504	-0.354	0.492	-0.056
H11	-1.721	-2.675	-0.426	0.335	0.756	-0.013
H12	-1.309	-1.816	-1.882	-0.289	0.389	0.246
H13	-0.022	-1.244	0.805	0.050	-0.091	0.107
H14	0.758	-3.384	-0.156	0.001	-0.116	-0.096
H15	1.163	-2.577	-1.667	0.033	-0.100	-0.690
H16	2.057	-2.177	-0.182	-0.769	-0.113	-0.373
H17	0.638	-0.020	-1.876	0.272	0.009	-0.696
H18	2.108	1.215	-0.583	-0.072	-0.288	0.427
H19	-0.065	2.086	-0.883	0.097	0.725	-0.431
H20	-0.280	3.604	1.214	-0.059	0.485	-0.360
H21	-0.646	3.050	2.877	0.565	-0.184	-0.615
H22	0.929	2.585	2.043	0.249	0.066	0.260

**CC#C/C(O)=C/C(=O)COc1ccccc1**

Energy above the relaxed shape: 2.372 eV

atom	x (Å)	y (Å)	z (Å)	Fx (eV/Å)	Fy (eV/Å)	Fz (eV/Å)
C1	-2.833	1.203	-4.287	-1.564	2.145	-1.813
C2	-1.767	1.414	-3.397	4.788	0.316	3.463
C3	-0.767	1.505	-2.650	-2.060	-0.011	-1.225
C4	0.418	1.661	-1.762	-5.381	-1.276	-0.865
O5	1.446	1.995	-2.389	3.625	0.741	-0.703
C6	0.298	1.409	-0.435	-2.410	0.100	-0.076
C7	1.401	1.630	0.354	1.863	-0.535	3.770
O8	2.538	1.921	0.003	1.265	0.636	-2.286
C9	1.387	1.480	1.884	-2.646	-1.869	0.177
O10	0.134	0.687	2.236	1.780	0.496	0.326
C11	0.211	-0.730	2.107	4.405	6.649	-2.142
C12	1.302	-1.278	1.434	-1.777	-4.337	0.656
C13	1.169	-2.702	1.353	3.867	0.507	-1.385
C14	0.098	-3.447	1.897	5.259	-3.453	-3.704
C15	-0.842	-2.781	2.430	-6.242	4.078	3.366
C16	-0.826	-1.328	2.543	-4.582	-4.824	2.684
H17	-3.576	2.047	-4.161	0.651	-0.843	-0.138
H18	-2.480	1.297	-5.353	-0.469	-0.579	1.028
H19	-3.360	0.311	-4.041	-0.294	-0.853	-0.283
H20	2.143	1.998	-1.674	0.552	0.360	-0.235
H21	-0.706	1.229	0.001	1.118	-0.053	-0.427
H22	1.226	2.480	2.304	0.102	-0.446	0.166
H23	2.301	0.964	2.299	-0.974	0.779	-0.678
H24	2.157	-0.798	1.051	0.558	0.577	-0.306
H25	2.109	-3.227	0.849	-2.341	0.835	1.074
H26	0.118	-4.550	1.708	-0.241	1.176	0.512
H27	-1.752	-3.261	2.818	0.503	0.088	-0.112
H28	-1.601	-0.808	3.144	0.645	-0.403	-0.845